Computed isomers (isolated molecules, 298.15 K)

**C10H20N2O3S (±1.1 kJ/mol)**

| isomer | relative enthalpy (kJ/mol) |
| --- | --- |
| NS(=O)(=O)[C@H]1CCC[C@H]2COCNCC[C@@H]21 | 2.8 |
| NS(=O)(=O)[C@H]1CCC[C@@H]2COCNCC[C@@H]21 | 3.3 |
| NS(=O)(=O)[C@H]1CCC[C@H]2COCNCC[C@H]21 | 0.0 |
| NS(=O)(=O)[C@H]1CCC[C@@H]2COCNCC[C@H]21 | 22.1 |

**C13H24N2O2S2 (±1.2 kJ/mol)**

| isomer | relative enthalpy (kJ/mol) |
| --- | --- |
| CN([C@H]1CCN[C@@H](CO)C1)[C@H]1CCS[C@H]2[C@@H]1S[C@@H]2O | 0.0 |
| CN([C@H]1CCN[C@H](CO)C1)[C@@H]1CCS[C@H]2[C@@H]1S[C@@H]2O | 35.4 |
| CN([C@H]1CCN[C@H](CO)C1)[C@@H]1CCS[C@H]2[C@H]1S[C@@H]2O | 22.3 |
| CN([C@H]1CCN[C@@H](CO)C1)[C@H]1CCS[C@H]2[C@H]1S[C@@H]2O | 29.8 |

**C6H8O3 (±1.7 kJ/mol)**

| isomer | relative enthalpy (kJ/mol) |
| --- | --- |
| C=C(O)/C=C/OC(C)=O | 0.0 |
| C=COCC(=C)C(=O)O | 26.7 |

**C7H10FN (±0.8 kJ/mol)**

| isomer | relative enthalpy (kJ/mol) |
| --- | --- |
| C#CC/C=C/N(C)CF | 0.0 |
| C#CC/C=C\N(C)CF | 16.1 |

**C10H15N (±0.9 kJ/mol)**

| isomer | relative enthalpy (kJ/mol) |
| --- | --- |
| C#C[C@H]1CCC[C@H]2CCN[C@@H]21 | 0.8 |
| C#C[C@H]1CCC[C@@H]2CCN[C@H]21 | 2.3 |
| C#C[C@H]1CCC[C@@H]2CCN[C@@H]21 | 1.6 |
| C#C[C@H]1CCC[C@H]2CCN[C@H]21 | 0.0 |

**C2H2N2O5 (±1.7 kJ/mol)**

| isomer | relative enthalpy (kJ/mol) |
| --- | --- |
| O=[N+]([O-])/C=C/O[N+](=O)[O-] | 421.3 |
| O=CN(C(=O)O)[N+](=O)[O-] | 0.0 |

**C4H3ClO (±0.7 kJ/mol)**

| isomer | relative enthalpy (kJ/mol) |
| --- | --- |
| O=C=C/C=C\Cl | 0.0 |
| O=C=C/C=C/Cl | 8.4 |

**C6H9NO3S (±0.9 kJ/mol)**

| isomer | relative enthalpy (kJ/mol) |
| --- | --- |
| C[S@](=O)[C@H]1C[C@H]1/C=C\[N+](=O)[O-] | 12.1 |
| C[S@](=O)[C@@H]1C[C@H]1/C=C/[N+](=O)[O-] | 0.0 |
| C[S@](=O)[C@H]1C[C@@H]1/C=C/[N+](=O)[O-] | 1.1 |
| C[S@](=O)[C@H]1C[C@H]1/C=C/[N+](=O)[O-] | 8.9 |